Reaction energies (calculated, isolated molecules, 298.15 K, machine-learned potential, ±3 kJ/mol)

reaction: heat of reaction (kJ/mol); ΔG (kJ/mol); log10 K
CC(=O)CCCCCCN + hydrogen cyanide (C#N) → CC(O)(C#N)CCCCCCN: -43.0; 6.7; -1.2
CC(=O)CCCCCCN + methylamine (CN) → CN=C(C)CCCCCCN + water (O): 1.0; 5.2; -0.9
CC(=O)CCCCCCN + hydroxylamine (NO) → CC(CCCCCCN)=NO + water (O): -45.1; -39.1; 6.8
CC(=O)CCCCCCN + hydrogen ([H][H]) → CC(O)CCCCCCN: -54.2; -7.7; 1.3
C=CCCC(=C=O)C(F)F + hydrogen bromide (Br) → CC(Br)CCC(=C=O)C(F)F: -87.2; -38.9; 6.8
C=CCCC(=C=O)C(F)F + hydrogen bromide (Br) → O=C=C(CCCCBr)C(F)F: -70.2; -22.2; 3.9
C=CCCC(=C=O)C(F)F + hydrogen ([H][H]) → CCCCC(=C=O)C(F)F: -125.5; -91.2; 16.0
C=CCCC(=C=O)C(F)F + chlorine (ClCl) → C=CC(Cl)CC(=C=O)C(F)F + hydrogen chloride (Cl): -126.5; -123.8; 21.7
CN(C)CCc1cccc(O)c1 + chlorine (ClCl) → CN(C)C(Cl)Cc1cccc(O)c1 + hydrogen chloride (Cl): -151.3; -147.8; 25.9
CN(C)CCc1cccc(O)c1 + nitric acid (O[N+](=O)[O-]) → CN(C)CCc1cccc(O)c1[N+](=O)[O-] + water (O): -126.3; -115.8; 20.3
CN(C)CCc1cccc(O)c1 + methane (C) → CCN(C)C + Cc1cccc(O)c1: 12.0; 0.1; -0.0
CN(C)CCc1cccc(O)c1 + chlorine (ClCl) → CN(CCl)CCc1cccc(O)c1 + hydrogen chloride (Cl): -145.4; -142.1; 24.9
CC(C)(C)c1nnon1 + chlorine (ClCl) → CC(C)(CCl)c1nnon1 + hydrogen chloride (Cl): -119.9; -117.9; 20.6
CC(C)(C)c1nnon1 + methane (C) → isobutane (CC(C)C) + Cc1nnon1: 14.2; 5.5; -1.0
ClCC1CCN1 + water (O) → OCC1CCN1 + hydrogen chloride (Cl): 16.8; 21.2; -3.7
ClCC1CCN1 + chlorine (ClCl) → ClCC1CC(Cl)N1 + hydrogen chloride (Cl): -144.9; -142.6; 25.0
ClCC1CCN1 + methane (C) → CC1CCN1 + chloromethane (CCl): 20.3; 15.6; -2.7
ClCC1CCN1 → C=C1CCN1 + hydrogen chloride (Cl): 44.6; 1.0; -0.2
CC(Cl)CC(F)(F)F + methane (C) → CC(C)Cl + CC(F)(F)F: -4.5; -10.8; 1.9
CC(Cl)CC(F)(F)F → CC=CC(F)(F)F + hydrogen chloride (Cl): 65.1; 18.2; -3.2
CC(Cl)CC(F)(F)F + methane (C) → CCC(F)(F)F + chloroethane (CCCl): 9.8; -0.1; 0.0
CC(Cl)CC(F)(F)F + chlorine (ClCl) → FC(F)(F)CC(Cl)CCl + hydrogen chloride (Cl): -110.7; -108.1; 18.9
CC(=O)OC1CCN(C#N)C(=O)C1 + chlorine (ClCl) → CC(=O)OC1CCN(C#N)C(=O)C1Cl + hydrogen chloride (Cl): -103.2; -100.3; 17.6
CC(=O)OC1CCN(C#N)C(=O)C1 + water (O) → CC(=O)OC1CCN(C(N)=O)C(=O)C1: -149.1; -98.9; 17.3
CC(=O)OC1CCN(C#N)C(=O)C1 + chlorine (ClCl) → CC(=O)OC1(Cl)CCN(C#N)C(=O)C1 + hydrogen chloride (Cl): -116.8; -112.1; 19.6
CC(=O)OC1CCN(C#N)C(=O)C1 + water (O) → acetic acid (CC(=O)O) + N#CN1CCC(O)CC1=O: 14.2; 7.6; -1.3
COC1CCN(C(C)=O)C1 + chlorine (ClCl) → COC1(Cl)CCN(C(C)=O)C1 + hydrogen chloride (Cl): -141.0; -137.0; 24.0
COC1CCN(C(C)=O)C1 + chlorine (ClCl) → CC(=O)N1CCC(OCCl)C1 + hydrogen chloride (Cl): -135.0; -131.6; 23.1
COC1CCN(C(C)=O)C1 + methane (C) → ethane (CC) + COC1CCN(C=O)C1: 36.0; 32.7; -5.7